## Reaction enthalpies from bond strengths (calculated, isolated molecules, 298.15 K, bond dissociation enthalpies in kJ/mol, ±2 kJ/mol)

C=Cc1ccc(Cc2ccccc2)[nH]1 + Cl (hydrogen chloride) → C=Cc1ccc(CCl)[nH]1 + c1ccccc1 (benzene); broken C-C in C=Cc1ccc(Cc2ccccc2)[nH]1 361.7, Cl-H in Cl (hydrogen chloride) 431.1; formed C-Cl in C=Cc1ccc(CCl)[nH]1 281.0, C-H in c1ccccc1 (benzene) 471.0; ΔH 792.8 - 752.0 = 40.8 kJ/mol

CC#Cc1ccc(C2CO2)[nH]1 + F (hydrogen fluoride) → FC1CO1 (fluorooxirane) + CC#Cc1ccc[nH]1; broken C-C in CC#Cc1ccc(C2CO2)[nH]1 492.6, F-H in F (hydrogen fluoride) 570.3; formed C-F in FC1CO1 (fluorooxirane) 511.6, C-H in CC#Cc1ccc[nH]1 500.9; ΔH 1062.9 - 1012.5 = 50.4 kJ/mol

CC#Cc1ccc(CC)[nH]1 + N (ammonia) → CC#CN + CCc1ccc[nH]1; broken C-C in CC#Cc1ccc(CC)[nH]1 618.2, N-H in N (ammonia) 448.6; formed C-N in CC#CN 497.2, C-H in CCc1ccc[nH]1 500.2; ΔH 1066.8 - 997.4 = 69.4 kJ/mol